# Geometry (computed, isolated molecules, Å, at the energy minimum)

40
C13H23NO3
C -1.75 -0.67 2.06
C -1.12 -0.80 -0.98
C 1.24 -1.18 1.13
O -0.78 -1.83 -3.17
C 1.18 -1.07 -1.95
C -1.51 0.56 1.19
H 3.04 -0.38 1.97
C 2.17 -0.95 2.29
H -2.15 -0.60 -1.25
H -2.47 -0.42 2.85
H 2.01 0.70 -3.52
O 1.82 2.39 -0.87
N 2.07 1.49 -2.91
H -0.64 2.54 1.44
C -0.59 0.28 -0.03
C 1.85 1.40 -1.58
C -2.86 1.06 0.68
C 1.73 -0.01 -1.00
H 0.00 1.34 2.57
H 2.47 -1.89 2.73
H 2.16 2.41 -3.31
H -1.07 -1.78 -0.51
H -2.74 1.91 0.01
H 1.28 -2.04 -1.48
H -2.16 -1.50 1.49
H -0.60 1.22 -0.59
H -3.42 0.29 0.15
H -0.42 0.10 -2.79
C 0.90 0.06 0.31
H -3.48 1.38 1.52
H 1.26 0.93 0.84
O 0.84 -2.29 0.85
H -0.78 -2.67 -2.71
H 1.66 -0.34 3.04
H -1.61 1.98 2.81
H 2.76 -0.28 -0.74
H 1.75 -1.12 -2.88
C -0.30 -0.84 -2.26
H -0.85 -1.02 2.55
C -0.90 1.67 2.05
SMILES: CC(=O)[C@H]1[C@H](C(N)=O)C[C@@H](O)C[C@H]1C(C)(C)C

35
C14H17NO3
O 0.44 -0.94 1.44
H -3.59 3.11 -0.71
H 3.78 -3.91 0.07
H -0.11 0.30 3.69
H 2.67 -3.26 -4.01
C -1.08 1.61 -0.65
O -1.63 1.34 -1.92
C 2.54 -3.06 -2.96
H 2.06 -2.31 0.80
C -3.35 2.51 0.16
C -0.16 1.81 2.20
H -1.43 2.07 -2.51
C 2.20 -2.52 -0.24
H -3.85 2.94 1.03
C -1.85 2.46 0.39
C 1.58 -2.15 -2.55
H 0.95 -1.66 -3.28
H -0.05 1.97 -0.73
C 3.16 -3.42 -0.67
H 4.10 -4.40 -2.34
H -3.76 1.51 -0.01
H -1.44 3.45 0.55
C 1.40 -1.88 -1.19
N 0.39 -0.95 -0.85
H -2.20 1.11 2.17
C -1.43 1.42 1.47
H -0.10 -0.54 -1.63
C -0.04 1.39 3.64
H -2.08 -0.13 0.09
H -0.88 1.80 4.21
O 0.71 2.44 1.63
C -0.02 -0.56 0.38
H 0.90 1.73 4.05
C -1.17 0.42 0.30
C 3.34 -3.70 -2.02
SMILES: CC(=O)[C@H]1[C@H](C)[C@H](O)[C@H]1C(=O)Nc1ccccc1

35
C14H17NO3
C -0.16 0.80 0.40
C 2.12 -1.57 1.65
H -2.23 2.40 -0.48
H 0.20 0.56 -3.49
C -2.88 2.66 -2.52
H 1.09 -1.78 -0.63
O -1.15 1.12 1.03
N 0.01 0.94 -0.94
C -2.64 2.38 -3.86
O -0.37 -2.36 0.46
H -2.41 -2.51 1.93
H 4.18 -1.58 2.29
H 3.23 -0.26 2.97
O 1.85 -1.19 -0.79
H -3.31 2.75 -4.62
C -2.03 2.19 -1.52
C 0.73 -1.00 2.06
H -2.04 -0.87 2.51
C -0.92 1.43 -1.88
C 1.03 0.21 1.13
H 0.60 -0.76 3.12
H 3.10 -0.07 0.31
C -1.66 -1.88 2.40
H -3.74 3.25 -2.24
C 2.17 -0.60 0.45
C 3.20 -1.31 2.68
H -1.41 -2.26 3.39
H 1.46 1.02 1.72
C -0.43 -1.81 1.55
H 0.79 0.41 -1.32
C -1.52 1.63 -4.21
H -1.32 1.40 -5.24
H 2.10 -2.62 1.35
H 3.03 -1.90 3.59
C -0.67 1.15 -3.22
SMILES: CC(=O)[C@H]1[C@H](C)[C@@H](O)[C@H]1C(=O)Nc1ccccc1

35
C14H17NO3
O 1.41 -0.76 -0.83
O -2.83 -0.17 0.76
O 1.20 -0.24 2.40
H 2.13 0.80 -2.24
C 0.11 1.51 -2.21
H -1.10 4.08 -4.07
H -1.29 -1.87 -0.33
C 2.45 -2.22 1.96
C -0.06 -2.02 1.45
C -0.80 2.44 -2.73
H -1.07 -2.32 4.27
H -2.11 -2.41 1.98
C -0.39 3.36 -3.67
C -0.66 -1.21 0.27
H -3.28 0.41 1.38
H 2.85 2.44 -3.93
H -2.32 -1.09 4.08
C -1.55 -0.47 1.27
N -0.39 0.61 -1.25
H 0.10 -3.07 1.25
C 0.93 3.37 -4.12
C -1.33 -1.41 3.73
H 1.25 4.09 -4.86
C -1.36 -1.65 2.24
C 0.25 -0.44 -0.65
H -1.83 2.43 -2.38
C 1.43 1.51 -2.64
H -1.05 0.42 1.65
H -1.36 0.72 -0.99
H -0.61 -0.64 3.99
C 1.83 2.45 -3.60
C 1.21 -1.38 1.98
H 3.28 -1.66 2.38
H 2.66 -2.49 0.93
H 2.29 -3.14 2.53
SMILES: CC(=O)[C@H]1[C@@H](C)[C@H](O)[C@H]1C(=O)Nc1ccccc1

28
C9H13F2NO3
F -2.43 0.24 3.41
H 0.41 -0.29 2.42
C -0.11 -1.02 -0.76
H 1.90 -0.56 -1.42
H -0.33 -1.15 -3.49
H 2.33 -3.09 1.97
H -1.22 2.74 -0.21
C 0.73 -1.10 -3.22
N 1.30 -2.21 0.69
C -1.77 0.89 2.42
C -0.34 -0.84 1.83
C 0.48 1.47 -0.35
H 1.22 -0.42 -3.91
C -0.16 2.82 -0.45
O 1.59 -2.49 2.04
O 1.38 1.24 0.45
H 1.16 -2.09 -3.35
H -0.93 1.42 2.86
C -0.05 0.42 -1.26
H -0.09 3.19 -1.48
F -2.63 1.76 1.87
H 0.32 3.52 0.23
C 0.89 -0.64 -1.80
H -0.86 0.73 -1.90
H -0.99 -1.54 -1.10
O -1.40 0.03 1.44
H -0.72 -1.65 2.45
C 0.34 -1.38 0.61
SMILES: CC(=O)[C@H]1[C@H](C)[C@H]1/C(COC(F)F)=N/O

28
C9H13F2NO3
F -3.45 -1.63 2.61
C 2.64 2.01 -1.41
C 0.15 -0.76 -0.57
N -1.46 0.31 -2.06
H 2.63 1.58 -2.41
H -1.49 1.13 0.87
H 2.34 -0.59 -0.91
C -3.01 -0.47 2.11
F -2.14 0.05 3.03
O 0.65 2.11 -0.09
C 1.51 1.42 -0.60
H 3.59 1.75 -0.95
H -3.84 0.23 2.01
H 2.22 -1.65 2.06
H 0.66 -2.45 1.92
H 1.83 -2.57 0.61
H 2.53 3.09 -1.47
C 1.42 -1.90 1.37
C -2.00 0.43 0.22
H -2.89 0.90 -0.21
H 0.20 -1.71 -1.09
O -0.50 -0.07 -3.00
C 1.50 -0.06 -0.47
O -2.37 -0.75 0.95
C 0.83 -0.67 0.74
H 0.43 0.07 1.42
C -1.08 0.00 -0.87
H -0.92 0.19 -3.83
SMILES: CC(=O)[C@H]1[C@H](C)[C@H]1/C(COC(F)F)=N\O